**Calculated reaction thermochemistry (gas phase, 298.15 K, from a machine-learned potential, ±3 kJ/mol)**

| reaction | heat of reaction (kJ/mol) |
| --- | --- |
| CP(=O)(CCl)c1ccc(-c2ccccc2)cc1 + Cl -> CP(C)(=O)c1ccc(-c2ccccc2)cc1 + ClCl | 102 |
| CP(C)(=O)c1ccc(-c2ccccc2)c(Cl)c1 + Cl -> CP(C)(=O)c1ccc(-c2ccccc2)cc1 + ClCl | 115 |
| CP(C)(=O)c1ccc(-c2ccccc2Cl)cc1 + Cl -> CP(C)(=O)c1ccc(-c2ccccc2)cc1 + ClCl | 116 |
| CP(C)(=O)c1ccc(-c2cccc([N+](=O)[O-])c2)cc1 + O -> CP(C)(=O)c1ccc(-c2ccccc2)cc1 + O[N+](=O)[O-] | 127 |
| CS(=O)(=O)Oc1ccc(C(=O)O)c([N+](=O)[O-])c1 + O -> CS(=O)(=O)Oc1ccc(C(=O)O)cc1 + O[N+](=O)[O-] | 86 |
| CS(=O)(=O)O + O=C(O)c1ccc(O)cc1 -> CS(=O)(=O)Oc1ccc(C(=O)O)cc1 + O | 8 |
| CS(=O)(=O)Oc1ccc(C(=O)O)cc1Cl + Cl -> CS(=O)(=O)Oc1ccc(C(=O)O)cc1 + ClCl | 113 |
| CS(=O)(=O)Oc1ccccc1 + O=C=O -> CS(=O)(=O)Oc1ccc(C(=O)O)cc1 | 19 |
| CS(=O)(=O)Oc1ccc(C(N)=O)c([N+](=O)[O-])c1 + O -> CS(=O)(=O)Oc1ccc(C(N)=O)cc1 + O[N+](=O)[O-] | 94 |
| CS(=O)(=O)Oc1ccc(C(N)=O)cc1Cl + Cl -> CS(=O)(=O)Oc1ccc(C(N)=O)cc1 + ClCl | 113 |
| CS(=O)(=O)Oc1ccc(C(N)=O)c(Cl)c1 + Cl -> CS(=O)(=O)Oc1ccc(C(N)=O)cc1 + ClCl | 109 |
| CS(=O)(=O)Oc1ccc(C(=O)O)cc1 + N -> CS(=O)(=O)Oc1ccc(C(N)=O)cc1 + O | 0 |
| CS(=O)(=O)c1ccc(N[N+](=O)[O-])cc1[N+](=O)[O-] + O -> CS(=O)(=O)c1ccc(N[N+](=O)[O-])cc1 + O[N+](=O)[O-] | 89 |
| CS(=O)(=O)c1ccc(N[N+](=O)[O-])cc1Cl + Cl -> CS(=O)(=O)c1ccc(N[N+](=O)[O-])cc1 + ClCl | 104 |
| CS(=O)(=O)c1ccc(N[N+](=O)[O-])c(Cl)c1 + Cl -> CS(=O)(=O)c1ccc(N[N+](=O)[O-])cc1 + ClCl | 118 |
| CS(=O)(=O)c1ccc(N[N+](=O)[O-])c([N+](=O)[O-])c1 + O -> CS(=O)(=O)c1ccc(N[N+](=O)[O-])cc1 + O[N+](=O)[O-] | 108 |
| O=[N+]([O-])c1ccc(S(=O)(=O)CCl)cc1 + Cl -> CS(=O)(=O)c1ccc([N+](=O)[O-])cc1 + ClCl | 95 |
| CS(=O)(=O)c1ccc(N)cc1 + 2 O -> CS(=O)(=O)c1ccc([N+](=O)[O-])cc1 + 3 [H][H] | 475 |
| CS(=O)(=O)c1ccc([N+](=O)[O-])cc1[N+](=O)[O-] + O -> CS(=O)(=O)c1ccc([N+](=O)[O-])cc1 + O[N+](=O)[O-] | 85 |
| CS(=O)(=O)c1ccc([N+](=O)[O-])c(Cl)c1 + Cl -> CS(=O)(=O)c1ccc([N+](=O)[O-])cc1 + ClCl | 90 |
| CSc1ccc(C#N)c(Cl)c1 + Cl -> CSc1ccc(C#N)cc1 + ClCl | 115 |
| C#N + CSc1ccc(C)cc1 -> CSc1ccc(C#N)cc1 + C | -43 |
| CS(=O)c1ccc(C#N)cc1 + O -> CSc1ccc(C#N)cc1 + OO | 205 |
| CSc1ccc(C#N)c([N+](=O)[O-])c1 + O -> CSc1ccc(C#N)cc1 + O[N+](=O)[O-] | 99 |
| CC(C)c1ccc(S(C)=O)cc1 + O -> CSc1ccc(C(C)C)cc1 + OO | 217 |
| CC + CCc1ccc(SC)cc1 -> CSc1ccc(C(C)C)cc1 + C | -13 |
| CSc1ccc(C(C)C)cc1[N+](=O)[O-] + O -> CSc1ccc(C(C)C)cc1 + O[N+](=O)[O-] | 112 |
| CSc1ccc(C(C)CCl)cc1 + Cl -> CSc1ccc(C(C)C)cc1 + ClCl | 120 |
| CS(=O)(=O)c1ccc(SCCl)cc1 + Cl -> CSc1ccc(S(C)(=O)=O)cc1 + ClCl | 105 |
| CSc1ccc(S(C)(=O)=O)cc1[N+](=O)[O-] + O -> CSc1ccc(S(C)(=O)=O)cc1 + O[N+](=O)[O-] | 93 |
| CS(=O)c1ccc(S(C)(=O)=O)cc1 + O -> CSc1ccc(S(C)(=O)=O)cc1 + OO | 206 |
| CSc1ccc(S(C)(=O)=O)c(Cl)c1 + Cl -> CSc1ccc(S(C)(=O)=O)cc1 + ClCl | 107 |